Distorted molecules, calculated forces (eV/Å, ±0.009) and positions (Å). Atoms in the order of the SMILES, hydrogens last

## C[Si](C)(C)CC(=O)/N=C/CC(=O)O

Energy above the relaxed shape: 2.000 eV

{"atoms": ["C", "Si", "C", "C", "C", "C", "O", "N", "C", "C", "C", "O", "O", "H", "H", "H", "H", "H", "H", "H", "H", "H", "H", "H", "H", "H", "H", "H"],
 "forces": [[-5.575, 0.624, -0.333], [-0.321, 0.454, -0.851], [4.569, -1.564, 2.196], [-0.329, -0.82, 2.042], [-1.316, 1.663, -2.917], [-0.368, 1.856, -1.916], [-1.115, -3.32, 2.895], [2.212, 1.096, 1.755], [-1.87, 0.741, -0.32], [-1.415, -1.448, 0.539], [6.073, 0.3, -0.578], [-5.208, 2.749, 1.31], [1.331, -1.594, -0.37], [0.299, 0.193, -0.362], [4.994, -1.645, -0.955], [0.347, 0.595, 1.358], [-1.268, -1.162, -0.809], [-0.794, 1.719, -1.25], [-2.477, 0.734, 0.648], [-0.85, 1.685, -0.96], [1.758, -0.563, -0.624], [-0.148, -0.164, -0.274], [0.635, 0.163, 0.871], [1.185, -1.667, 0.78], [0.221, -0.035, -0.271], [0.757, -0.829, -0.742], [0.525, 0.421, -0.715], [-1.851, -0.181, -0.145]],
 "positions": [[0.653, -2.632, -0.485], [0.137, -1.149, -1.477], [0.13, -1.435, -3.369], [1.248, 0.27, -1.101], [-1.636, -0.736, -0.997], [-1.834, -0.545, 0.428], [-2.229, -1.364, 1.158], [-1.688, 0.785, 0.861], [-0.849, 0.884, 1.852], [-0.582, 2.237, 2.501], [0.865, 2.439, 2.598], [1.882, 1.686, 2.288], [1.138, 3.725, 3.071], [-0.056, -3.451, -0.715], [1.546, -2.93, -0.736], [0.472, -2.56, 0.551], [-0.46, -2.269, -3.568], [-0.055, -0.572, -3.897], [1.259, -1.766, -3.664], [1.043, 1.204, -1.499], [2.209, 0.036, -1.435], [1.369, 0.433, -0.015], [-2.332, -1.482, -1.458], [-2.014, 0.259, -1.506], [-0.412, 0.011, 2.334], [-1.05, 2.382, 3.524], [-1.144, 3.001, 1.985], [2.145, 3.778, 3.116]]}

## COC(=O)COC(=O)COO

Energy above the relaxed shape: 2.032 eV

{"atoms": ["C", "O", "C", "O", "C", "O", "C", "O", "C", "O", "O", "H", "H", "H", "H", "H", "H", "H", "H"],
 "forces": [[-3.855, 4.301, -7.5], [0.838, -1.172, 1.688], [-0.168, -2.231, -0.187], [-0.024, -0.059, -0.072], [0.093, -0.019, 0.133], [-0.018, -0.029, 0.0], [0.01, -0.047, 0.059], [0.017, 0.027, -0.046], [-0.026, 0.011, -0.004], [-0.003, 0.008, 0.005], [0.012, -0.004, -0.006], [1.459, -1.246, 2.858], [2.883, 0.196, 0.488], [-1.205, 0.277, 2.569], [0.0, 0.008, -0.001], [-0.024, 0.003, -0.001], [0.0, -0.011, -0.002], [0.018, 0.0, -0.005], [-0.005, -0.014, 0.022]],
 "positions": [[-0.82, 2.929, -0.889], [-1.14, 1.703, -1.451], [-0.705, 0.858, -0.523], [-0.192, 1.186, 0.516], [-0.959, -0.573, -0.946], [-0.478, -1.447, 0.054], [0.845, -1.715, -0.01], [1.542, -1.44, -0.946], [1.313, -2.399, 1.259], [0.741, -1.819, 2.403], [1.254, -0.466, 2.451], [-1.367, 3.635, -1.977], [0.113, 3.303, -1.032], [-1.462, 3.342, -0.216], [-0.481, -0.757, -1.906], [-2.028, -0.739, -1.031], [0.975, -3.435, 1.262], [2.399, -2.353, 1.286], [0.577, 0.022, 1.951]]}

## CC#C/C=C(/O)Cc1ccco1

Energy above the relaxed shape: 7.437 eV

{"atoms": ["C", "C", "C", "C", "C", "O", "C", "C", "C", "C", "C", "O", "H", "H", "H", "H", "H", "H", "H", "H", "H", "H"],
 "forces": [[3.656, -3.623, 6.321], [-1.757, 6.622, -19.141], [-0.279, -3.212, 18.401], [7.351, -6.942, -9.725], [-1.647, 1.544, 2.723], [-0.277, 1.587, -0.654], [-11.909, -3.053, -5.708], [0.607, -1.65, -2.217], [1.955, 1.698, 7.17], [-1.475, 1.838, 2.561], [0.289, 1.307, -6.8], [-0.502, 0.897, -4.107], [0.436, 0.918, -0.132], [0.53, 3.312, 0.499], [-4.471, -2.615, -3.092], [-5.492, 6.235, 4.77], [0.695, -2.112, 0.686], [0.632, -1.76, 1.816], [10.772, 1.408, 4.302], [0.395, -0.73, 1.244], [0.589, -0.364, -0.244], [-0.098, -1.308, 1.327]],
 "positions": [[-0.311, 3.06, -3.284], [-0.41, 2.42, -1.74], [-0.249, 2.098, -0.704], [-0.551, 1.957, 0.844], [0.079, 0.871, 1.283], [-0.115, 0.628, 2.625], [1.009, 0.022, 0.545], [0.415, -1.445, 0.698], [-0.061, -2.438, -0.404], [-0.122, -3.661, 0.482], [0.077, -3.338, 1.961], [0.527, -2.052, 2.074], [0.608, 2.587, -3.62], [-0.422, 4.06, -3.337], [-0.971, 2.716, -3.9], [-1.063, 2.552, 1.311], [0.198, -0.217, 2.821], [0.896, 0.475, -0.534], [1.804, 0.221, 0.908], [-0.318, -2.124, -1.444], [-0.775, -4.496, 0.263], [0.286, -3.907, 2.797]]}

## CO/C(CCC#N)=N/CC1CC1

Energy above the relaxed shape: 0.528 eV

{"atoms": ["C", "O", "C", "C", "C", "C", "N", "N", "C", "C", "C", "C", "H", "H", "H", "H", "H", "H", "H", "H", "H", "H", "H", "H", "H", "H"],
 "forces": [[-1.805, -1.145, -0.664], [-0.245, -1.081, -1.24], [1.047, 3.197, 2.995], [2.014, 0.4, -0.523], [-0.811, -1.632, -1.603], [-2.151, 3.802, 1.25], [1.216, -2.17, -0.707], [-0.646, -1.93, -0.51], [0.21, -1.231, 0.686], [1.865, 2.179, -2.727], [-1.828, -1.003, 0.505], [0.415, 0.139, 0.044], [0.369, 0.489, 0.355], [1.28, 0.409, -0.229], [-0.114, 0.396, -0.027], [-0.223, -0.126, 0.03], [-0.524, -0.035, -0.548], [0.027, -0.541, 0.391], [0.551, 0.318, 0.957], [-0.256, 0.186, -0.057], [-0.039, -0.251, 0.032], [-0.839, -0.923, 1.385], [0.557, 0.691, -0.173], [0.119, 0.064, -0.069], [-0.166, 0.157, 0.303], [-0.024, -0.356, 0.147]],
 "positions": [[-0.014, -1.137, -3.001], [-0.025, -1.897, -1.803], [0.367, -1.263, -0.742], [0.251, -2.142, 0.51], [-1.159, -2.446, 0.871], [-1.873, -1.306, 1.297], [-2.436, -0.324, 1.637], [0.744, -0.013, -0.782], [1.125, 0.724, 0.41], [0.804, 2.15, 0.294], [-0.534, 2.698, 0.551], [0.581, 3.031, 1.485], [-0.406, -1.838, -3.764], [0.946, -0.791, -3.242], [-0.693, -0.309, -2.893], [0.786, -3.062, 0.263], [0.821, -1.709, 1.358], [-1.216, -3.18, 1.649], [-1.695, -2.864, -0.034], [2.205, 0.571, 0.576], [0.618, 0.375, 1.316], [1.355, 2.673, -0.573], [-1.29, 1.961, 0.897], [-0.942, 3.466, -0.083], [0.629, 2.519, 2.429], [0.978, 4.043, 1.446]]}

## CSSCCCl

Energy above the relaxed shape: 0.229 eV

{"atoms": ["C", "S", "S", "C", "C", "Cl", "H", "H", "H", "H", "H", "H", "H"],
 "forces": [[1.842, 0.509, -0.684], [0.636, -0.032, -0.626], [-1.254, -0.613, 0.403], [1.228, 0.365, 2.373], [1.448, 0.241, -0.503], [-0.485, -0.589, -0.224], [-0.772, -0.147, 0.784], [-0.17, 0.013, 0.129], [-0.824, -0.349, -0.279], [-0.446, 0.106, -2.022], [-0.291, 0.218, 0.222], [-0.179, 0.154, 0.048], [-0.732, 0.124, 0.38]],
 "positions": [[-1.05, -1.858, 1.447], [-1.676, -0.792, 0.123], [-0.12, -0.881, -1.284], [0.955, 0.42, -0.763], [0.329, 1.784, -0.949], [1.472, 3.094, -0.362], [-1.807, -1.88, 2.185], [-0.827, -2.845, 1.047], [-0.114, -1.423, 1.875], [1.25, 0.295, 0.363], [1.869, 0.283, -1.363], [0.173, 1.971, -2.007], [-0.562, 1.881, -0.382]]}

## CC[C@H]1O[C@@H]1C=O

Energy above the relaxed shape: 1.110 eV

{"atoms": ["C", "C", "C", "O", "C", "C", "O", "H", "H", "H", "H", "H", "H", "H", "H"],
 "forces": [[2.709, 1.93, -1.448], [1.373, -1.062, -0.593], [-3.433, 0.821, -1.185], [0.105, -0.496, -0.188], [0.654, 1.344, -1.753], [-1.046, 7.521, -1.179], [-1.603, -6.367, 1.434], [0.089, -0.32, 0.95], [-2.478, -0.193, 1.188], [-0.128, -0.231, -0.644], [-0.999, 0.186, -0.394], [-0.374, -0.05, 0.454], [3.023, -1.175, 2.527], [0.068, -0.4, 0.526], [2.039, -1.507, 0.306]],
 "positions": [[-1.52, -1.402, 1.131], [-1.076, 0.027, 0.651], [0.332, -0.027, 0.066], [0.478, -0.617, -1.206], [0.73, 0.78, -1.067], [2.178, 1.14, -1.25], [2.542, 2.383, -1.576], [-0.81, -1.704, 1.866], [-2.486, -1.344, 1.448], [-1.422, -2.111, 0.335], [-1.654, 0.404, -0.159], [-1.023, 0.782, 1.425], [1.04, -0.23, 0.735], [0.057, 1.459, -1.611], [2.827, 0.394, -0.959]]}